Calculated positions (bohr) and forces (hartree/bohr, ±0.00018), a distorted molecule. Atoms in the order of the SMILES, hydrogens last

C#CCC(=N)O

Energy above the relaxed shape: 0.1854 hartree

| atom | x (bohr) | y (bohr) | z (bohr) | Fx (hartree/bohr) | Fy (hartree/bohr) | Fz (hartree/bohr) |
| --- | --- | --- | --- | --- | --- | --- |
| C1 | -3.092 | -0.688 | -3.669 | 0.1115 | -0.0194 | 0.1280 |
| C2 | -1.405 | -1.169 | -1.615 | -0.2310 | 0.0734 | -0.2648 |
| C3 | 0.049 | -1.635 | 0.348 | 0.0444 | -0.0171 | 0.0799 |
| C4 | 1.480 | 0.876 | 1.265 | -0.0144 | -0.3232 | 0.0442 |
| N5 | 0.797 | 2.819 | 0.912 | -0.1269 | 0.3318 | -0.1137 |
| O6 | 2.701 | 0.072 | 3.260 | 0.0484 | -0.0123 | 0.0208 |
| H7 | -4.130 | 0.020 | -5.462 | 0.0270 | -0.0190 | 0.0436 |
| H8 | -1.127 | -2.684 | 1.995 | 0.0433 | 0.0202 | -0.0346 |
| H9 | 1.499 | -2.522 | -0.769 | 0.0211 | -0.0338 | 0.0216 |
| H10 | -0.703 | 3.159 | -0.613 | 0.0549 | -0.0178 | 0.0481 |
| H11 | 3.755 | 1.479 | 3.533 | 0.0218 | 0.0171 | 0.0269 |